Conformers (computed, gas phase, atoms numbered as in the SMILES, hydrogens last, ±0.4 kJ/mol)

c1snc2c1CCCCC2

conformer: shape; relative energy (kJ/mol)
1: differs in other angles; 0.00
2: differs in other angles; 10.52
3: differs in other angles; 16.14
4: differs in other angles; 17.25

CC(=O)[C@@H]1CS[C@H](B(O)O)c2[nH]cnc21

conformer: shape | relative energy (kJ/mol)
1: C1-C2-C4-C5 -159°; S6-C7-B8-O9 4°; C7-B8-O9-H23 0°; C7-B8-O10-H24 -179° | 0.00
2: C1-C2-C4-C5 89°; S6-C7-B8-O9 4°; C7-B8-O9-H23 1°; C7-B8-O10-H24 -179° | 3.76
3: C1-C2-C4-C5 90°; S6-C7-B8-O9 31°; C7-B8-O9-H23 -7°; C7-B8-O10-H24 7° | 19.67
4: C1-C2-C4-C5 88°; S6-C7-B8-O9 96°; C7-B8-O9-H23 -174°; C7-B8-O10-H24 177° | 26.32
5: C1-C2-C4-C5 88°; S6-C7-B8-O9 151°; C7-B8-O9-H23 177°; C7-B8-O10-H24 -178° | 30.13

CS(=O)(=O)[C@@]1(S(=O)(=O)CN)CCc2nsnc2C1

1: C1-S2-C5-S6 69°; S2-C5-S6-O7 -45°; C5-S6-C9-N10 179°; S6-C9-N10-H24 -59° | 0.00
2: C1-S2-C5-S6 -73°; S2-C5-S6-O7 -180°; C5-S6-C9-N10 -169°; S6-C9-N10-H24 56° | 0.01
3: C1-S2-C5-S6 -65°; S2-C5-S6-O7 -169°; C5-S6-C9-N10 -168°; S6-C9-N10-H24 -64° | 4.07
4: C1-S2-C5-S6 69°; S2-C5-S6-O7 -179°; C5-S6-C9-N10 176°; S6-C9-N10-H24 -58° | 4.83
5: C1-S2-C5-S6 -68°; S2-C5-S6-O7 -178°; C5-S6-C9-N10 101°; S6-C9-N10-H24 -70°; hydrogen bond N10-H···O3 2.14 Å | 6.69

C=CC(=O)CCC(=O)B(O)O

1: C1-C2-C3-O4 -2°; C2-C3-C5-C6 -173°; C3-C5-C6-C7 68°; C5-C6-C7-O8 13°; C6-C7-B9-O10 179°; hydrogen bond O10-H···O8 2.27 Å | 0.00
2: C1-C2-C3-O4 1°; C2-C3-C5-C6 176°; C3-C5-C6-C7 62°; C5-C6-C7-O8 43°; C6-C7-B9-O10 -6°; hydrogen bond O11-H···O8 2.27 Å | 0.37
3: C1-C2-C3-O4 -11°; C2-C3-C5-C6 -83°; C3-C5-C6-C7 66°; C5-C6-C7-O8 69°; C6-C7-B9-O10 177°; hydrogen bond O10-H···O8 2.28 Å | 17.15
4: C1-C2-C3-O4 -6°; C2-C3-C5-C6 88°; C3-C5-C6-C7 70°; C5-C6-C7-O8 104°; C6-C7-B9-O10 153° | 44.21

c1cc2c(c(O[C@@]34CCCCC[C@@H]3COCOCC4)c1)SCCC2

1: C4-C5-O6-C7 -138°; C5-O6-C7-C8 42° | 0.00
2: C4-C5-O6-C7 -109°; C5-O6-C7-C8 156° | 2.48
3: C4-C5-O6-C7 109°; C5-O6-C7-C8 -70° | 3.11
4: C4-C5-O6-C7 129°; C5-O6-C7-C8 78° | 6.37

S[C@@H]1CCC[C@H](S)CC1

1: H10-S1-C2-C3 -171°; C5-C6-S7-H19 -66° | 0.00
2: H10-S1-C2-C3 -175°; C5-C6-S7-H19 172° | 0.64
3: H10-S1-C2-C3 -51°; C5-C6-S7-H19 171° | 0.82
4: H10-S1-C2-C3 65°; C5-C6-S7-H19 -64° | 1.60
5: H10-S1-C2-C3 -53°; C5-C6-S7-H19 -65° | 4.21